**Bond strengths, computed (isolated molecules, 298.15 K, machine-learned potential, ±1.9 kJ/mol)**

NC(=O)C=NCc1ccncc1:

| bond | radicals formed | bond dissociation enthalpy (kJ/mol) |
| --- | --- | --- |
| C-N | [NH2] + O=[C]C=NCc1ccncc1 | 429 |
| C-C | N[C]=O + [CH]=NCc1ccncc1 | 371 |
| C-N | [N]=CC(N)=O + [CH2]c1ccncc1 | 271 |
| C-C | [CH2]N=CC(N)=O + [c]1ccncc1 | 366 |
| N-H | [NH]C(=O)C=NCc1ccncc1 + [H] | 487 |
| C-H | NC(=O)[C]=NCc1ccncc1 + [H] | 424 |
| C-H | NC(=O)C=N[CH]c1ccncc1 + [H] | 320 |
| C-H | NC(=O)C=NCc1[c]cncc1 + [H] | 473 |
| C-H | NC(=O)C=NCc1c[c]ncc1 + [H] | 449 |

NC(=O)CN=CBr:

| bond | radicals formed | bond dissociation enthalpy (kJ/mol) |
| --- | --- | --- |
| C-N | [NH2] + O=[C]CN=CBr | 425 |
| C-C | N[C]=O + [CH2]N=CBr | 320 |
| C-N | [CH2]C(N)=O + [N]=CBr | 320 |
| C-Br | [CH]=NCC(N)=O + [Br] | 307 |
| N-H | [NH]C(=O)CN=CBr + [H] | 484 |
| C-H | NC(=O)[CH]N=CBr + [H] | 355 |
| C-H | NC(=O)CN=[C]Br + [H] | 418 |

NC(=O)CN=CC(=O)O:

| bond | radicals formed | bond dissociation enthalpy (kJ/mol) |
| --- | --- | --- |
| C-N | [NH2] + O=[C]CN=CC(=O)O | 424 |
| C-C | N[C]=O + [CH2]N=CC(=O)O | 303 |
| C-N | [CH2]C(N)=O + [N]=CC(=O)O | 314 |
| C-C | [CH]=NCC(N)=O + O=[C]O | 375 |
| C-O | NC(=O)CN=C[C]=O + [OH] | 449 |
| N-H | [NH]C(=O)CN=CC(=O)O + [H] | 481 |
| C-H | NC(=O)[CH]N=CC(=O)O + [H] | 344 |
| C-H | NC(=O)CN=[C]C(=O)O + [H] | 416 |
| O-H | NC(=O)CN=CC([O])=O + [H] | 466 |

NC(=O)CN=CCO:

| bond | radicals formed | bond dissociation enthalpy (kJ/mol) |
| --- | --- | --- |
| C-N | [NH2] + O=[C]CN=CCO | 426 |
| C-C | N[C]=O + [CH2]N=CCO | 323 |
| C-N | [CH2]C(N)=O + [N]=CCO | 318 |
| C-C | [CH]=NCC(N)=O + [CH2]O | 375 |
| C-O | [CH2]C=NCC(N)=O + [OH] | 350 |
| N-H | [NH]C(=O)CN=CCO + [H] | 481 |
| C-H | NC(=O)[CH]N=CCO + [H] | 356 |
| C-H | NC(=O)CN=[C]CO + [H] | 417 |
| C-H | NC(=O)CN=C[CH]O + [H] | 330 |
| O-H | NC(=O)CN=CC[O] + [H] | 453 |

NC(=O)CN=CCc1ccccc1:

| bond | radicals formed | bond dissociation enthalpy (kJ/mol) |
| --- | --- | --- |
| C-N | [NH2] + O=[C]CN=CCc1ccccc1 | 425 |
| C-C | N[C]=O + [CH2]N=CCc1ccccc1 | 324 |
| C-N | [CH2]C(N)=O + [N]=CCc1ccccc1 | 308 |
| C-C | [CH]=NCC(N)=O + [CH2]c1ccccc1 | 333 |
| C-C | [CH2]C=NCC(N)=O + [c]1ccccc1 | 383 |
| N-H | [NH]C(=O)CN=CCc1ccccc1 + [H] | 484 |
| C-H | NC(=O)[CH]N=CCc1ccccc1 + [H] | 352 |
| C-H | NC(=O)CN=[C]Cc1ccccc1 + [H] | 410 |
| C-H | NC(=O)CN=C[CH]c1ccccc1 + [H] | 345 |
| C-H | NC(=O)CN=CCc1[c]cccc1 + [H] | 472 |
| C-H | NC(=O)CN=CCc1c[c]ccc1 + [H] | 472 |
| C-H | NC(=O)CN=CCc1cc[c]cc1 + [H] | 473 |

NC=NCN:

| bond | radicals formed | bond dissociation enthalpy (kJ/mol) |
| --- | --- | --- |
| C-N | [NH2] + [CH]=NCN | 408 |
| C-N | [N]=CN + [CH2]N | 319 |
| C-N | [CH2]N=CN + [NH2] | 324 |
| N-H | [NH]C=NCN + [H] | 412 |
| C-H | N[C]=NCN + [H] | 414 |
| C-H | N[CH]N=CN + [H] | 345 |
| N-H | [NH]CN=CN + [H] | 422 |

NCC=NCC(=O)O:

| bond | radicals formed | bond dissociation enthalpy (kJ/mol) |
| --- | --- | --- |
| C-N | [NH2] + [CH2]C=NCC(=O)O | 309 |
| C-C | [CH2]N + [CH]=NCC(=O)O | 354 |
| C-N | [N]=CCN + [CH2]C(=O)O | 291 |
| C-C | [CH2]N=CCN + O=[C]O | 333 |
| C-O | NCC=NC[C]=O + [OH] | 456 |
| N-H | [NH]CC=NCC(=O)O + [H] | 421 |
| C-H | N[CH]C=NCC(=O)O + [H] | 309 |
| C-H | NC[C]=NCC(=O)O + [H] | 407 |
| C-H | NCC=N[CH]C(=O)O + [H] | 350 |
| O-H | NCC=NCC([O])=O + [H] | 460 |

NCC=NCCl:

| bond | radicals formed | bond dissociation enthalpy (kJ/mol) |
| --- | --- | --- |
| C-N | [NH2] + [CH2]C=NCCl | 303 |
| C-C | [CH2]N + [CH]=NCCl | 356 |
| C-N | [N]=CCN + [CH2]Cl | 306 |
| C-Cl | [CH2]N=CCN + [Cl] | 303 |
| N-H | [NH]CC=NCCl + [H] | 421 |
| C-H | N[CH]C=NCCl + [H] | 328 |
| C-H | NC[C]=NCCl + [H] | 409 |
| C-H | NCC=N[CH]Cl + [H] | 359 |